**Computed conformers (gas phase, atoms numbered as in the SMILES, hydrogens last, ±0.1 kcal/mol)**

C=NOC(=O)Cc1ccc(C#N)cc1

| conformer | shape | energy above the lowest (kcal/mol) |
| --- | --- | --- |
| 1 | C1-N2-O3-C4 -176°; N2-O3-C4-O5 -179°; O3-C4-C6-C7 78°; C4-C6-C7-C8 60° | 0.00 |
| 2 | C1-N2-O3-C4 180°; N2-O3-C4-O5 -3°; O3-C4-C6-C7 -89°; C4-C6-C7-C8 115° | 0.21 |
| 3 | C1-N2-O3-C4 -180°; N2-O3-C4-O5 -179°; O3-C4-C6-C7 177°; C4-C6-C7-C8 65° | 0.40 |
| 4 | C1-N2-O3-C4 -180°; N2-O3-C4-O5 -2°; O3-C4-C6-C7 164°; C4-C6-C7-C8 65° | 0.47 |

C=NOC(=O)Cc1ccc(C)cc1

| conformer | shape | energy above the lowest (kcal/mol) |
| --- | --- | --- |
| 1 | C1-N2-O3-C4 175°; N2-O3-C4-O5 177°; O3-C4-C6-C7 -76°; C4-C6-C7-C8 -55° | 0.00 |
| 2 | C1-N2-O3-C4 -175°; N2-O3-C4-O5 -178°; O3-C4-C6-C7 76°; C4-C6-C7-C8 61° | 0.01 |
| 3 | C1-N2-O3-C4 175°; N2-O3-C4-O5 1°; O3-C4-C6-C7 86°; C4-C6-C7-C8 -109° | 0.03 |
| 4 | C1-N2-O3-C4 -180°; N2-O3-C4-O5 -3°; O3-C4-C6-C7 -86°; C4-C6-C7-C8 -72° | 0.03 |
| 5 | C1-N2-O3-C4 176°; N2-O3-C4-O5 1°; O3-C4-C6-C7 85°; C4-C6-C7-C8 -113° | 0.04 |

C=NOC(=O)Cc1ccc(Cl)cc1

| conformer | shape | energy above the lowest (kcal/mol) |
| --- | --- | --- |
| 1 | C1-N2-O3-C4 175°; N2-O3-C4-O5 178°; O3-C4-C6-C7 -78°; C4-C6-C7-C8 -59° | 0.00 |
| 2 | C1-N2-O3-C4 178°; N2-O3-C4-O5 3°; O3-C4-C6-C7 88°; C4-C6-C7-C8 -111° | 0.14 |
| 3 | C1-N2-O3-C4 175°; N2-O3-C4-O5 1°; O3-C4-C6-C7 87°; C4-C6-C7-C8 70° | 0.15 |
| 4 | C1-N2-O3-C4 -177°; N2-O3-C4-O5 4°; O3-C4-C6-C7 90°; C4-C6-C7-C8 70° | 0.16 |

C=NOC(=O)Cc1ccc(F)cc1

| conformer | shape | energy above the lowest (kcal/mol) |
| --- | --- | --- |
| 1 | C1-N2-O3-C4 -175°; N2-O3-C4-O5 -179°; O3-C4-C6-C7 78°; C4-C6-C7-C8 60° | 0.00 |
| 2 | C1-N2-O3-C4 174°; N2-O3-C4-O5 178°; O3-C4-C6-C7 -76°; C4-C6-C7-C8 -55° | 0.03 |
| 3 | C1-N2-O3-C4 175°; N2-O3-C4-O5 0°; O3-C4-C6-C7 89°; C4-C6-C7-C8 68° | 0.12 |
| 4 | C1-N2-O3-C4 176°; N2-O3-C4-O5 1°; O3-C4-C6-C7 88°; C4-C6-C7-C8 -122° | 0.16 |
| 5 | C1-N2-O3-C4 178°; N2-O3-C4-O5 -2°; O3-C4-C6-C7 145°; C4-C6-C7-C8 69° | 0.52 |